Proton affinities (calculated, gas phase, 298.15 K, machine-learned potential, ±0.5 kcal/mol):

**COC(=O)C1CCCC(Cc2ccccc2)O1**

{"ion_formed": "COC(=[OH+])C1CCCC(Cc2ccccc2)O1", "atom": "O", "proton_affinity_kcal_per_mol": 213.0}
{"ion_formed": "COC(=O)C1CCCC(Cc2ccccc2)[OH+]1", "atom": "O", "proton_affinity_kcal_per_mol": 209.3}
{"ion_formed": "C[OH+]C(=O)C1CCCC(Cc2ccccc2)O1", "atom": "O", "proton_affinity_kcal_per_mol": 198.0}

**O=C(NCCO)OCBr**

{"ion_formed": "OCCNC(=[OH+])OCBr", "atom": "O", "proton_affinity_kcal_per_mol": 213.0}

**O=CN1CC(Br)CC1=O**

{"ion_formed": "O=C1CC(Br)CN1C=[OH+]", "atom": "O", "proton_affinity_kcal_per_mol": 200.6}
{"ion_formed": "O=CN1CC(Br)CC1=[OH+]", "atom": "O", "proton_affinity_kcal_per_mol": 200.6}

**OCCOc1cccc(C(F)(F)F)c1**

{"ion_formed": "OCC[OH+]c1cccc(C(F)(F)F)c1", "atom": "O", "proton_affinity_kcal_per_mol": 190.7}
{"ion_formed": "[OH2+]CCOc1cccc(C(F)(F)F)c1", "atom": "O", "proton_affinity_kcal_per_mol": 187.0}